Electron affinities of radicals, calculated (gas phase, 298.15 K, ±0.5 kcal/mol):

{"radical": "[NH]c1cncs1", "anion": "[NH-]c1cncs1", "electron_affinity_kcal_per_mol": 39.9}
{"radical": "[CH2]C(=O)NCC(=O)B(O)O", "anion": "[CH2-]C(=O)NCC(=O)B(O)O", "electron_affinity_kcal_per_mol": 58.1}
{"radical": "CC(=O)[N]CC(=O)B(O)O", "anion": "CC(=O)[N-]CC(=O)B(O)O", "electron_affinity_kcal_per_mol": 84.6}
{"radical": "CC(=O)N[CH]C(=O)B(O)O", "anion": "CC(=O)N[CH-]C(=O)B(O)O", "electron_affinity_kcal_per_mol": 50.1}
{"radical": "CC(=O)NCC(=O)B([O])O", "anion": "CC(=O)NCC(=O)B([O-])O", "electron_affinity_kcal_per_mol": 88.7}
{"radical": "[CH2]C(=O)OC(C)(C)CC(N)=O", "anion": "[CH2-]C(=O)OC(C)(C)CC(N)=O", "electron_affinity_kcal_per_mol": 54.2}
{"radical": "CC(=O)OC(C)(C)CC([NH])=O", "anion": "CC(=O)OC(C)(C)CC([NH-])=O", "electron_affinity_kcal_per_mol": 71.5}
{"radical": "[O]C(=O)CCOC(=O)OC[SiH3]", "anion": "O=C([O-])CCOC(=O)OC[SiH3]", "electron_affinity_kcal_per_mol": 85.2}
{"radical": "O=C(O)[CH]COC(=O)OC[SiH3]", "anion": "O=C(O)[CH-]COC(=O)OC[SiH3]", "electron_affinity_kcal_per_mol": 55.9}
{"radical": "COc1ncc([NH])cn1", "anion": "COc1ncc([NH-])cn1", "electron_affinity_kcal_per_mol": 43.3}
{"radical": "[C]#CCC=NCC(=C)C", "anion": "[C-]#CCC=NCC(=C)C", "electron_affinity_kcal_per_mol": 71.6}
{"radical": "[NH]NC1COCC2CCNC21", "anion": "[NH-]NC1COCC2CCNC21", "electron_affinity_kcal_per_mol": 12.5}
{"radical": "N[N]C1COCC2CCNC21", "anion": "N[N-]C1COCC2CCNC21", "electron_affinity_kcal_per_mol": 9.2}
{"radical": "NNC1COCC2CC[N]C21", "anion": "NNC1COCC2CC[N-]C21", "electron_affinity_kcal_per_mol": 28.7}
{"radical": "N#C[CH]OC(=O)CCN", "anion": "N#C[CH-]OC(=O)CCN", "electron_affinity_kcal_per_mol": 41.2}
{"radical": "N#CCOC(=O)[CH]CN", "anion": "N#CCOC(=O)[CH-]CN", "electron_affinity_kcal_per_mol": 52.1}
{"radical": "N#CCOC(=O)CC[NH]", "anion": "N#CCOC(=O)CC[NH-]", "electron_affinity_kcal_per_mol": 31.2}
{"radical": "[C]#CCNC(=O)NCO", "anion": "[C-]#CCNC(=O)NCO", "electron_affinity_kcal_per_mol": 84.1}
{"radical": "C#CC[N]C(=O)NCO", "anion": "C#CC[N-]C(=O)NCO", "electron_affinity_kcal_per_mol": 68.9}
{"radical": "C#CCNC(=O)[N]CO", "anion": "C#CCNC(=O)[N-]CO", "electron_affinity_kcal_per_mol": 66.8}
{"radical": "C#CCNC(=O)NC[O]", "anion": "C#CCNC(=O)NC[O-]", "electron_affinity_kcal_per_mol": 68.3}